Enthalpies of homolysis, computed (gas phase, 298.15 K, from a machine-learned potential, ±0.5 kcal/mol)

**CC(C)(CN)CC1CC1**

bond: radicals formed; enthalpy of homolysis (kcal/mol)
- C-C: [CH3] + C[C](CN)CC1CC1; 87.3
- C-C: C[C](C)CC1CC1 + [CH2]N; 79.9
- C-N: [CH2]C(C)(C)CC1CC1 + [NH2]; 86.3
- C-C: C[C](C)CN + [CH2]C1CC1; 84.1
- C-C: [CH2]C(C)(C)CN + [CH]1CC1; 98.4
- C-H: [CH2]C(C)(CN)CC1CC1 + [H]; 101.9
- C-H: CC(C)([CH]N)CC1CC1 + [H]; 92.8
- N-H: CC(C)(C[NH])CC1CC1 + [H]; 99.5
- C-H: CC(C)([CH]C1CC1)CN + [H]; 97.6
- C-H: CC(C)(CN)C[C]1CC1 + [H]; 105.5
- C-H: CC(C)(CN)CC1[CH]C1 + [H]; 109.2

**CC(C)(CN)CC=O**

- C-C: [CH3] + C[C](CN)CC=O; 86.7
- C-C: C[C](C)CC=O + [CH2]N; 79.5
- C-N: [CH2]C(C)(C)CC=O + [NH2]; 87.0
- C-C: C[C](C)CN + [CH2]C=O; 80.6
- C-C: [CH2]C(C)(C)CN + [CH]=O; 84.0
- C-H: [CH2]C(C)(CN)CC=O + [H]; 102.3
- C-H: CC(C)([CH]N)CC=O + [H]; 92.3
- N-H: CC(C)(C[NH])CC=O + [H]; 98.8
- C-H: CC(C)([CH]C=O)CN + [H]; 91.5
- C-H: CC(C)(CN)C[C]=O + [H]; 88.9

**CC(C)(CN)CCN**

- C-C: [CH3] + C[C](CN)CCN; 87.5
- C-C: C[C](C)CCN + [CH2]N; 79.4
- C-N: [CH2]C(C)(C)CCN + [NH2]; 87.1
- C-C: C[C](C)CN + [CH2]CN; 86.7
- C-C: [CH2]C(C)(C)CN + [CH2]N; 81.7
- C-N: [CH2]CC(C)(C)CN + [NH2]; 85.1
- C-H: [CH2]C(C)(CN)CCN + [H]; 101.7
- C-H: CC(C)([CH]N)CCN + [H]; 92.7
- N-H: CC(C)(C[NH])CCN + [H]; 99.6
- C-H: CC(C)([CH]CN)CN + [H]; 98.8
- C-H: CC(C)(CN)C[CH]N + [H]; 91.1
- N-H: CC(C)(CN)CC[NH] + [H]; 100.4